Calculated geometry and vibrations (isolated molecules, Å, at the energy minimum)

c1cnnc(CC[C@H]2CCN[C@H]3SCS[C@@H]3C2)c1, C13H19N3S2:

37
c1cnnc(CC[C@H]2CCN[C@H]3SCS[C@@H]3C2)c1
C 4.0168 -2.2357 0.1373
C 4.3006 -2.4450 -1.2097
N 3.3644 -2.6440 -2.1335
N 2.0828 -2.6473 -1.7741
C 1.7402 -2.4530 -0.4978
C 0.2648 -2.4587 -0.2155
C -0.4736 -1.3424 -0.9576
C 0.0350 0.0755 -0.6866
C -0.6351 1.0264 -1.6909
C -0.6635 2.5167 -1.3402
N -1.7616 2.9337 -0.4717
C -1.6631 2.4975 0.9002
S -3.1543 3.0972 1.7636
C -3.3367 1.7024 2.9149
S -1.8164 0.7361 2.9125
C -1.5238 0.9894 1.1496
C -0.1283 0.4865 0.7816
C 2.6902 -2.2392 0.5042
H 4.8106 -2.0781 0.8527
H 5.3158 -2.4568 -1.5797
H -0.1441 -3.4172 -0.5368
H 0.1044 -2.3884 0.8607
H -0.3896 -1.5383 -2.0280
H -1.5373 -1.3979 -0.7076
H 1.1096 0.0869 -0.8924
H -1.6712 0.7089 -1.8500
H -0.1351 0.8944 -2.6531
H -0.7575 3.0914 -2.2617
H 0.2741 2.8284 -0.8736
H -2.6496 2.6359 -0.8586
H -0.7896 2.9817 1.3430
H -3.4997 2.0821 3.9200
H -4.1799 1.0849 2.6148
H -2.2988 0.4590 0.5879
H 0.5869 1.2731 1.0319
H 0.1335 -0.3623 1.4161
H 2.3793 -2.0836 1.5280

Vibrational wavenumbers, cm⁻¹: 12, 23, 28, 59, 70, 114, 126, 173, 198, 224, 266, 300, 315, 340, 368, 372, 380, 401, 424, 436, 447, 505, 529, 545, 610, 639, 714, 740, 757, 768, 773, 794, 804, 806, 827, 858, 878, 898, 934, 956, 961, 988, 998, 1010, 1023, 1038, 1057, 1068, 1074, 1099, 1108, 1115, 1119, 1142, 1163, 1176, 1191, 1198, 1211, 1216, 1230, 1237, 1262, 1270, 1272, 1297, 1323, 1343, 1365, 1374, 1379, 1392, 1392, 1400, 1408, 1429, 1470, 1476, 1480, 1482, 1490, 1493, 1504, 1508, 1601, 1627, 3007, 3017, 3025, 3028, 3037, 3039, 3045, 3054, 3065, 3070, 3076, 3080, 3087, 3100, 3136, 3187, 3196, 3212, 3509
Zero-point energy: 195.6 kcal/mol
Entropy at 298.15 K (vibrations below 60 cm^-1 counted as 60): 548.3 J/(mol K)
Rotational constants (GHz): 0.772, 0.164, 0.149

c1cnnc(CC[C@H]2CCN[C@@H]3SCS[C@H]3C2)c1, C13H19N3S2:

37
c1cnnc(CC[C@H]2CCN[C@@H]3SCS[C@H]3C2)c1
C 2.3781 2.2722 -2.8610
C 1.5076 1.6264 -3.7386
N 1.1241 0.3637 -3.5923
N 1.5816 -0.3436 -2.5576
C 2.4143 0.2156 -1.6770
C 2.8254 -0.6452 -0.5204
C 2.0206 -0.3301 0.7479
C 0.5000 -0.3414 0.5694
C -0.0115 -1.7131 0.1099
C -1.2858 -1.6699 -0.7336
N -2.2133 -0.6371 -0.2820
C -2.4764 -0.6472 1.1447
S -4.2310 -0.2781 1.4814
C -3.9693 0.9091 2.8343
S -2.2997 0.6952 3.4730
C -1.6232 0.4256 1.8214
C -0.1417 0.0772 1.9003
C 2.8439 1.5422 -1.7941
H 2.6665 3.3001 -3.0250
H 1.0958 2.1328 -4.6001
H 3.8858 -0.4933 -0.3116
H 2.6961 -1.6845 -0.8146
H 2.3155 0.6581 1.1126
H 2.3031 -1.0447 1.5266
H 0.2356 0.3994 -0.1904
H 0.7402 -2.2161 -0.4968
H -0.1612 -2.3384 0.9943
H -1.0167 -1.4317 -1.7628
H -1.7375 -2.6708 -0.7266
H -3.0670 -0.6475 -0.8186
H -2.2604 -1.6225 1.5931
H -4.6768 0.6966 3.6309
H -4.1136 1.9238 2.4715
H -1.7547 1.3379 1.2348
H -0.0015 -0.7322 2.6248
H 0.3849 0.9489 2.2960
H 3.5223 1.9627 -1.0641

Vibrational wavenumbers, cm⁻¹: 24, 28, 40, 65, 87, 114, 142, 178, 193, 208, 236, 269, 302, 333, 352, 374, 380, 405, 417, 438, 483, 491, 523, 540, 616, 639, 667, 714, 761, 763, 775, 789, 802, 823, 862, 868, 882, 899, 921, 957, 958, 979, 1000, 1011, 1013, 1033, 1066, 1076, 1094, 1099, 1110, 1112, 1130, 1136, 1168, 1182, 1186, 1195, 1200, 1217, 1224, 1242, 1277, 1281, 1285, 1287, 1314, 1341, 1347, 1371, 1378, 1380, 1394, 1396, 1415, 1430, 1471, 1472, 1476, 1482, 1493, 1495, 1506, 1520, 1600, 1630, 2968, 3006, 3010, 3014, 3028, 3040, 3044, 3053, 3059, 3070, 3072, 3080, 3101, 3120, 3140, 3185, 3194, 3212, 3572
Zero-point energy: 195.6 kcal/mol
Entropy at 298.15 K (vibrations below 60 cm^-1 counted as 60): 547.4 J/(mol K)
Rotational constants (GHz): 0.687, 0.179, 0.168

C#C[C@]1(C(=O)Nc2cscn2)CC[C@@H](CC(=O)Nc2cnc[nH]2)N1, C15H16N6O2S:

40
C#C[C@]1(C(=O)Nc2cscn2)CC[C@@H](CC(=O)Nc2cnc[nH]2)N1
C 0.4337 1.2449 -4.2842
C 0.3498 0.6984 -3.2121
C 0.2468 0.0470 -1.9044
C 0.9247 0.8770 -0.7928
O 0.6123 0.7141 0.3723
N 1.9225 1.6972 -1.1936
C 2.7429 2.4390 -0.3430
C 2.7451 2.4580 1.0233
S 3.9673 3.5322 1.5520
C 4.3719 3.8679 -0.0751
N 3.6629 3.2368 -0.9683
C 0.9163 -1.3627 -1.9165
C -0.0606 -2.2348 -1.1364
C -1.4078 -1.6563 -1.5454
C -2.5982 -2.0362 -0.6741
C -2.4805 -1.8677 0.8311
O -3.0330 -2.6696 1.5802
N -1.7859 -0.7952 1.2697
C -1.5788 -0.4869 2.6123
C -0.8771 0.5328 3.1990
N -0.9696 0.4283 4.5694
C -1.7102 -0.6308 4.7911
N -2.1091 -1.2255 3.6330
N -1.1431 -0.2107 -1.5122
H 0.5007 1.7224 -5.2309
H 2.0777 1.8382 -2.1795
H 2.1153 1.9130 1.7005
H 5.1619 4.5568 -0.3269
H 1.9175 -1.3347 -1.4916
H 0.9917 -1.6998 -2.9491
H 0.0288 -3.2890 -1.3892
H 0.0904 -2.1152 -0.0640
H -1.6328 -1.9930 -2.5660
H -2.8387 -3.0867 -0.8297
H -3.4740 -1.4663 -0.9959
H -1.3051 -0.2161 0.5862
H -0.3221 1.3134 2.7126
H -1.9892 -1.0138 5.7565
H -2.6731 -2.0450 3.4696
H -1.7913 0.3187 -2.0780

Vibrational wavenumbers, cm⁻¹: 20, 28, 29, 51, 56, 80, 87, 90, 102, 109, 151, 158, 170, 198, 228, 252, 294, 322, 328, 337, 340, 370, 377, 477, 500, 505, 508, 530, 548, 591, 598, 604, 632, 652, 656, 672, 681, 693, 701, 714, 726, 747, 765, 768, 786, 806, 818, 827, 838, 861, 872, 892, 904, 909, 928, 936, 961, 984, 995, 1006, 1027, 1055, 1090, 1098, 1102, 1132, 1138, 1158, 1167, 1218, 1241, 1244, 1254, 1263, 1275, 1286, 1298, 1321, 1333, 1350, 1361, 1379, 1387, 1408, 1450, 1452, 1467, 1476, 1491, 1493, 1506, 1560, 1574, 1584, 1662, 1706, 1746, 2163, 2971, 3042, 3071, 3073, 3111, 3122, 3135, 3238, 3266, 3277, 3293, 3446, 3454, 3557, 3604, 3604
Zero-point energy: 194.3 kcal/mol
Entropy at 298.15 K (vibrations below 60 cm^-1 counted as 60): 642.2 J/(mol K)
Rotational constants (GHz): 0.282, 0.159, 0.107